**Computed enthalpies of isomers (gas phase, 298.15 K)**

C5H5F2NO4 (±0.5 kcal/mol)

isomer: enthalpy above the lowest of these (kcal/mol)
O=C(/C=C(\O)C(F)F)C[N+](=O)[O-]: 0.0
O=C(CC(F)F)C(=O)C[N+](=O)[O-]: 0.8

C3H8N2O2 (±0.3 kcal/mol)

NCCC(=O)NO: 47.9
NCOC(=O)CN: 17.2
NCNCC(=O)O: 16.5
ON[C@H]1CCON1: 99.7
CCNC[N+](=O)[O-]: 84.6
C[C@](N)(O)C(N)=O: 0.0
CNC(=O)[C@H](N)O: 9.9
NC[C@H](N)C(=O)O: 9.1
CNC(=O)OCN: 8.7
COC(=O)C(N)N: 19.8
NCC(=O)[C@H](N)O: 25.4
CCN(C)[N+](=O)[O-]: 97.1

C11H12FNO (±0.2 kcal/mol)

CC(=O)Nc1cccc(/C=C\CF)c1: 1.4
CC(=O)Nc1cccc(/C=C/CF)c1: 0.0

C6H11ClO (±0.4 kcal/mol)

O[C@H]1CCC[C@H](Cl)C1: 0.0
CC(C)(C)[C@H]1O[C@@H]1Cl: 28.5
COC[C@H](Cl)C1CC1: 39.5
CC(C)[C@H](O)/C=C/Cl: 20.9
CCCO/C=C/CCl: 28.1